Reaction enthalpies from bond strengths (computed, gas phase, 298.15 K, bond dissociation enthalpies in kJ/mol, ±2 kJ/mol)

CCNC(=O)OCCN + chloromethane, CCl → ethane, CC + NCCOC(=O)NCCl; broken C-C in CCNC(=O)OCCN 351.5, C-Cl in chloromethane, CCl 349.7; formed C-C in ethane, CC 376.5, C-Cl in NCCOC(=O)NCCl 330.8; ΔH 701.2 - 707.3 = -6.1 kJ/mol

CS(=O)(=O)CC(O)CN + ammonia, N → CS(N)(=O)=O + CC(O)CN; broken S-C in CS(=O)(=O)CC(O)CN 310.5, N-H in ammonia, N 448.6; formed S-N in CS(N)(=O)=O 328.2, C-H in CC(O)CN 429.6; ΔH 759.1 - 757.8 = 1.3 kJ/mol